Geometry (computed, gas phase, Å, at the energy minimum)

C#CC[C@@H](C)C(C)C, C8H14:

Rotational constants (GHz): 2.713, 1.444, 1.194

22
C#CC[C@@H](C)C(C)C
H 1.150 0.680 1.790
C -0.714 -0.147 -1.867
C 2.825 -1.518 0.002
C -0.247 0.593 -0.617
C 0.089 0.450 1.900
H -0.114 -1.033 -2.069
H -2.049 1.764 -0.344
H -1.757 -0.455 -1.763
C -0.435 -0.250 0.651
C 0.213 -1.641 0.532
C -0.982 1.927 -0.514
H 0.063 -2.182 1.468
H 0.824 0.795 -0.719
H -0.876 2.491 -1.440
H -0.024 -0.191 2.774
H -0.278 -2.224 -0.247
H -0.602 2.547 0.295
H -0.645 0.501 -2.740
H -1.510 -0.424 0.774
C 1.646 -1.585 0.246
H 3.865 -1.473 -0.208
H -0.442 1.378 2.099

C=C(CO/C=C/OC(C)=O)c1ccc(Cl)cc1, C13H13ClO3:

Rotational constants (GHz): 0.782, 0.136, 0.117

30
C=C(CO/C=C/OC(C)=O)c1ccc(Cl)cc1
H -0.154 -0.675 -0.504
H 3.625 -1.618 0.875
H -1.252 1.198 -1.337
H -3.854 3.893 -3.893
C 0.063 -2.347 4.233
H 1.346 -4.039 3.945
H 2.256 -3.188 1.813
O -1.215 2.112 -3.219
C 1.533 -2.598 2.360
H 1.163 1.213 -3.291
C 0.627 0.977 -2.384
C -2.468 2.573 -2.986
C 0.140 -0.656 2.539
C -0.385 -1.134 3.734
H -2.211 3.956 -4.593
C 1.020 -3.088 3.552
H -3.267 2.594 -4.946
C 2.955 -1.082 0.219
O -3.068 2.386 -1.962
O 1.379 0.254 -1.520
Cl -0.591 -2.955 5.716
H -0.211 0.298 2.170
C 0.745 -0.082 -0.304
H 0.427 0.838 0.199
C 1.113 -1.371 1.836
H 3.342 -0.718 -0.720
C -0.630 1.377 -2.196
C -2.983 3.314 -4.180
C 1.686 -0.861 0.570
H -1.131 -0.571 4.274

C=C[C@@H]1NCC[C@@]1(C#N)C(=O)Oc1ccc(O)cc1NN, C14H16N4O3:

Rotational constants (GHz): 0.610, 0.181, 0.166

37
C=C[C@@H]1NCC[C@@]1(C#N)C(=O)Oc1ccc(O)cc1NN
H 0.185 -4.237 4.533
C 0.591 -3.860 1.432
C 0.365 -2.900 0.454
C -0.202 -1.690 0.806
H 0.635 -3.088 -0.572
H -2.823 -0.164 3.433
H -1.682 0.866 4.003
H 0.258 -0.056 -3.618
N 0.485 2.919 -2.935
H -1.512 0.313 1.620
C -0.452 0.696 -3.280
N -1.095 -0.146 2.417
H -0.189 3.577 -2.564
C -0.195 0.941 -1.783
O -0.542 -0.691 -0.115
C 0.322 -0.290 -1.060
H 0.509 1.927 -4.793
H 2.394 3.047 1.113
C 0.922 2.041 -1.863
C -0.574 -1.401 2.122
C 0.228 -3.586 2.745
H -0.647 -2.165 4.114
H 3.038 1.866 -0.156
O 0.463 -4.558 3.673
C 2.260 2.545 0.166
H -1.460 0.336 -3.470
C -0.159 2.066 -3.945
N -1.833 -0.055 3.618
H -1.065 2.546 -4.309
C 1.173 2.748 -0.575
H 1.040 -4.811 1.189
N -2.293 2.008 -0.629
H 0.396 3.425 -0.234
H 1.821 1.504 -2.173
C -0.354 -2.373 3.095
O 1.370 -0.806 -1.326
C -1.379 1.506 -1.132

C=C[C@@H]1NCC[C@]1(C#N)C(=O)Oc1ccc(O)cc1NN, C14H16N4O3:

Rotational constants (GHz): 0.543, 0.197, 0.177

37
C=C[C@@H]1NCC[C@]1(C#N)C(=O)Oc1ccc(O)cc1NN
C 0.689 2.300 -3.640
O -0.149 0.143 -0.208
H -0.728 -1.233 3.426
H 2.168 3.361 -2.490
C 1.417 2.584 -2.489
H -1.749 -0.736 -1.552
H 2.943 -1.681 2.718
H -0.206 1.462 2.049
C 0.207 0.859 -1.358
N -2.170 -2.441 0.595
H 1.923 -2.370 3.989
N -1.412 -0.510 -2.476
C 1.069 -2.551 2.000
O 0.882 2.988 -4.804
H 0.492 -3.351 2.458
H -2.535 -1.528 -3.734
C 1.916 -1.809 3.052
H 1.709 2.044 -0.423
H -2.544 0.234 3.615
H -0.829 1.096 -4.565
C -1.168 -2.022 0.991
C 0.761 -0.676 0.354
C -0.767 0.710 2.588
C -0.107 -0.618 2.758
N -2.373 -0.558 -3.506
H -3.248 -0.153 -3.194
H 1.346 -0.112 4.120
C -1.977 0.979 3.073
H -2.435 1.947 2.932
C 0.099 -1.480 1.478
O 1.907 -0.776 0.031
C 1.163 1.851 -1.335
C -0.522 0.555 -2.512
N 1.275 -0.493 3.188
H 1.667 -2.963 1.194
C -0.276 1.300 -3.662
H 1.563 3.648 -4.662